Conformers (computed, gas phase, atoms numbered as in the SMILES, hydrogens last, ±0.4 kJ/mol):

CO[C@@H](N)CCC(C)=O:

| conformer | shape | ΔE (kJ/mol) |
| --- | --- | --- |
| 1 | C1-O2-C3-N4 160°; O2-C3-N4-H14 -60°; O2-C3-C5-C6 172°; C3-C5-C6-C7 -72°; C5-C6-C7-C8 173° | 0.0 |
| 2 | C1-O2-C3-N4 59°; O2-C3-N4-H14 -72°; O2-C3-C5-C6 -79°; C3-C5-C6-C7 52°; C5-C6-C7-C8 73° | 0.3 |
| 3 | C1-O2-C3-N4 157°; O2-C3-N4-H14 -56°; O2-C3-C5-C6 -53°; C3-C5-C6-C7 74°; C5-C6-C7-C8 -132° | 2.0 |
| 4 | C1-O2-C3-N4 67°; O2-C3-N4-H14 -65°; O2-C3-C5-C6 49°; C3-C5-C6-C7 -81°; C5-C6-C7-C8 137° | 2.4 |
| 5 | C1-O2-C3-N4 161°; O2-C3-N4-H14 -57°; O2-C3-C5-C6 173°; C3-C5-C6-C7 180°; C5-C6-C7-C8 -177° | 4.2 |

CC(C)ONc1cc(P(C)C)nnc1OC(=O)n1cnnn1:

| conformer | shape | ΔE (kJ/mol) |
| --- | --- | --- |
| 1 | C1-C2-O4-N5 171°; C2-O4-N5-C6 124°; O4-N5-C6-C7 -21°; C7-C8-P9-C10 -127°; N13-C14-O15-C16 -74° | 0.0 |
| 2 | C1-C2-O4-N5 67°; C2-O4-N5-C6 -121°; O4-N5-C6-C7 9°; C7-C8-P9-C10 -172°; N13-C14-O15-C16 -120°; hydrogen bond N5-H···O17 2.10 Å | 3.5 |
| 3 | C1-C2-O4-N5 69°; C2-O4-N5-C6 117°; O4-N5-C6-C7 -9°; C7-C8-P9-C10 163°; N13-C14-O15-C16 120°; hydrogen bond N5-H···O17 2.10 Å | 4.4 |
| 4 | C1-C2-O4-N5 171°; C2-O4-N5-C6 126°; O4-N5-C6-C7 -23°; C7-C8-P9-C10 -63°; N13-C14-O15-C16 62° | 4.7 |
| 5 | C1-C2-O4-N5 -64°; C2-O4-N5-C6 123°; O4-N5-C6-C7 -9°; C7-C8-P9-C10 -73°; N13-C14-O15-C16 119°; hydrogen bond N5-H···O17 2.10 Å | 7.8 |

O=C/C=C/C=C/C=C/CC(=O)O:

| conformer | shape | ΔE (kJ/mol) |
| --- | --- | --- |
| 1 | O1-C2-C3-C4 179°; C3-C4-C5-C6 179°; C5-C6-C7-C8 179°; C7-C8-C9-C10 129°; C8-C9-C10-O11 12° | 0.0 |
| 2 | O1-C2-C3-C4 2°; C3-C4-C5-C6 -179°; C5-C6-C7-C8 -179°; C7-C8-C9-C10 -129°; C8-C9-C10-O11 -11° | 7.7 |
| 3 | O1-C2-C3-C4 179°; C3-C4-C5-C6 180°; C5-C6-C7-C8 29°; C7-C8-C9-C10 131°; C8-C9-C10-O11 11° | 12.8 |
| 4 | O1-C2-C3-C4 179°; C3-C4-C5-C6 19°; C5-C6-C7-C8 -178°; C7-C8-C9-C10 132°; C8-C9-C10-O11 13° | 12.9 |
| 5 | O1-C2-C3-C4 1°; C3-C4-C5-C6 -179°; C5-C6-C7-C8 -179°; C7-C8-C9-C10 6°; C8-C9-C10-O11 24° | 13.6 |